**Calculated deprotonation enthalpies (isolated molecules, 298.15 K, ±0.02 eV)**

**CS(=O)(=O)C[SiH2]c1ccccc1**

ion formed	atom	deprotonation enthalpy (eV)
CS(=O)(=O)[CH-][SiH2]c1ccccc1	C	15.109
[CH2-]S(=O)(=O)C[SiH2]c1ccccc1	C	15.735

**CS(=O)(=O)[SiH2]CB(O)O**

ion formed	atom	deprotonation enthalpy (eV)
[CH2-]S(=O)(=O)[SiH2]CB(O)O	C	15.351
CS(=O)(=O)[SiH2]CB([O-])O	O	15.415

**CS(=O)(=O)[SiH2]Cc1ccccc1**

ion formed	atom	deprotonation enthalpy (eV)
[CH2-]S(=O)(=O)[SiH2]Cc1ccccc1	C	15.625